Calculated geometry (gas phase, Å, at the energy minimum)

26
C7H14N2O3
O 1.019 -1.436 1.112
N -1.946 0.610 -0.911
C 2.020 -1.029 0.584
N 0.769 0.480 -0.886
H -3.860 1.542 -0.934
O 3.257 -1.417 0.915
H 4.368 -2.571 2.137
C -1.218 1.792 -0.484
H 2.776 -3.269 1.722
H 2.702 0.802 -0.247
H 2.525 -0.505 -1.416
H -1.658 2.273 0.399
H -2.742 -1.146 -0.105
H -2.953 1.587 -2.461
H 2.875 -1.937 2.886
H 0.096 -0.104 -1.358
O 0.873 2.158 0.640
H -2.883 0.266 0.964
C -2.236 -0.244 0.236
H -1.220 2.522 -1.296
H -1.310 -0.535 0.731
C 2.066 -0.026 -0.553
C -3.179 0.978 -1.587
C 0.236 1.496 -0.159
C 3.315 -2.364 1.989
H -3.693 0.076 -1.917

Structure: COC(=O)CNC(=O)CN(C)C

14
C5H7BrO
H 0.102 0.181 2.309
C 0.335 -0.002 0.182
H 1.333 -0.413 0.088
H 1.521 0.482 -2.102
C -0.393 -0.291 1.452
Br 0.877 2.876 -2.316
C -0.486 -1.761 1.772
C -0.183 0.704 -0.822
O -0.004 -2.637 1.098
H -0.024 0.674 -2.964
C 0.546 0.958 -2.087
H -1.183 1.117 -0.743
H -1.034 -2.004 2.700
H -1.407 0.116 1.433

Structure: O=CC/C=C/CBr

27
C11H16
H 0.299 -1.805 2.570
H -2.007 0.552 0.961
C 0.192 3.324 -2.497
H 2.253 0.853 0.482
C 1.620 -1.148 0.989
H 1.831 -1.456 -0.038
H 0.842 0.026 -1.466
H -0.228 -2.047 -1.099
H -1.786 -1.237 -1.119
C -1.032 0.158 1.257
C -0.366 2.291 -2.221
H -0.911 0.323 2.328
C 0.092 0.788 0.430
C 1.439 0.370 1.026
H -1.760 -1.910 1.161
C -0.789 -1.214 -0.674
H -1.949 1.229 -1.357
H 0.675 4.236 -2.746
H 2.491 -1.440 1.578
H 0.030 1.876 0.384
C 0.375 -1.887 1.482
C -1.002 1.025 -1.862
H 0.461 -2.951 1.248
C -0.118 0.156 -0.961
H 1.489 0.725 2.060
H -1.244 0.476 -2.774
C -0.899 -1.313 0.858

Structure: C#CC[C@@H]1C[C@H]2CCC[C@@H]1C2